# Calculated conformers of O=Cc1n[nH]c(C(=O)Cl)n1 (isolated molecules, atoms numbered as in the SMILES, hydrogens last, ±0.004 eV)

| conformer | shape | energy above the lowest (eV) |
| --- | --- | --- |
| 1 | O1-C2-C3-N4 -180°; N5-C6-C7-O8 0° | 0.000 |
| 2 | O1-C2-C3-N4 -1°; N5-C6-C7-O8 -180° | 0.059 |